Computed positions (Å), relaxed molecules. Atoms in no particular order

24
C8H9BClNO4
C -0.013 -1.123 2.276
H -2.529 -0.521 0.127
C 0.907 -0.170 1.868
C -0.668 0.544 0.170
O 1.434 -1.866 3.909
H 1.267 1.419 0.481
O 1.677 -0.481 -2.721
H -0.792 1.599 -3.119
H -1.937 -2.016 2.027
H -0.551 2.411 -0.860
O -0.498 -2.830 3.747
B 1.077 0.687 -2.400
N 0.334 -2.007 3.396
C -1.570 -0.423 0.614
H 2.770 1.605 -2.200
C -0.499 0.895 -2.341
H -2.088 1.569 -1.056
Cl -1.349 -0.638 -2.765
C -1.008 1.429 -0.998
H 1.036 -1.178 -2.888
C 0.567 0.663 0.811
C -1.251 -1.264 1.671
H 1.855 -0.090 2.375
O 1.831 1.786 -2.124

Bonds of each atom but hydrogen, with their lengths:
C1: C3 1.386, N13 1.468, C22 1.385
C3: C1 1.386, C21 1.388, H23 1.078
C4: C14 1.395, C19 1.504, C21 1.397
O5: N13 1.222
O7: B12 1.352, H20 0.962
O11: N13 1.222
B12: O7 1.352, C16 1.591, O24 1.361
N13: C1 1.468, O5 1.222, O11 1.222
C14: H2 1.080, C4 1.395, C22 1.388
C16: H8 1.089, B12 1.591, Cl18 1.803, C19 1.532
Cl18: C16 1.803
C19: C4 1.504, H10 1.092, C16 1.532, H17 1.091
C21: C3 1.388, C4 1.397, H6 1.082
C22: C1 1.385, H9 1.078, C14 1.388
O24: B12 1.361, H15 0.959

Double bond: O5=N13
Aromatic bonds: C1:C3, C1:C22, C3:C21, C4:C14, C4:C21, C14:C22

SMILES: O=[N+]([O-])c1ccc(C[C@H](Cl)B(O)O)cc1

Atoms in the order of the SMILES: O5, N13, O11, C1, C3, C21, C4, C19, C16, Cl18, B12, O7, O24, C14, C22

18
C5H8F2O2Si
H 2.160 2.061 0.415
H 1.464 -1.330 -0.401
H -0.079 2.616 -0.333
H -1.390 -0.107 2.213
H 0.411 2.475 2.012
O -0.632 -3.008 -0.723
H 0.323 -1.030 -2.561
F 1.195 0.679 -2.016
C -1.195 -0.180 1.148
F -0.954 0.319 -1.843
O -1.460 -1.542 0.752
H -1.885 0.462 0.601
C -0.571 -1.950 -0.170
Si 0.720 1.913 0.681
H 0.878 -0.312 1.606
C 0.265 -0.283 -1.773
C 0.480 -0.865 -0.396
C 0.270 0.083 0.788

Bonds of each atom but hydrogen, with their lengths:
O6: C13 1.195
F8: C16 1.360
C9: H4 1.085, O11 1.443, H12 1.090, C18 1.531
F10: C16 1.361
O11: C9 1.443, C13 1.344
C13: O6 1.195, O11 1.344, C17 1.527
Si14: H1 1.472, H3 1.470, H5 1.477, C18 1.888
C16: H7 1.087, F8 1.360, F10 1.361, C17 1.510
C17: H2 1.088, C13 1.527, C16 1.510, C18 1.531
C18: C9 1.531, Si14 1.888, H15 1.093, C17 1.531

Double bond: O6=C13

SMILES: O=C1OC[C@H]([SiH3])[C@@H]1C(F)F

Atoms in the order of the SMILES: O6, C13, O11, C9, C18, Si14, C17, C16, F8, F10